# Bond dissociation enthalpies (calculated, isolated molecules, 298.15 K, ±2 kJ/mol)

## C=CSC(C=C)S(C)(=O)=O

{"bond": "C-H", "radicals_formed": "[CH]=CC(SC=C)S(C)(=O)=O + [H]", "bond_dissociation_enthalpy_kj_per_mol": 466.4}
{"bond": "C-H", "radicals_formed": "[CH]=CSC(C=C)S(C)(=O)=O + [H]", "bond_dissociation_enthalpy_kj_per_mol": 464.7}
{"bond": "C-H", "radicals_formed": "C=[C]C(SC=C)S(C)(=O)=O + [H]", "bond_dissociation_enthalpy_kj_per_mol": 457.0}
{"bond": "C-H", "radicals_formed": "C=[C]SC(C=C)S(C)(=O)=O + [H]", "bond_dissociation_enthalpy_kj_per_mol": 444.9}
{"bond": "C-H", "radicals_formed": "[CH2]S(=O)(=O)C(C=C)SC=C + [H]", "bond_dissociation_enthalpy_kj_per_mol": 438.2}
{"bond": "C-C", "radicals_formed": "C=CS[CH]S(C)(=O)=O + [CH]=C", "bond_dissociation_enthalpy_kj_per_mol": 388.5}
{"bond": "C-S", "radicals_formed": "[CH]=C + C=CC([S])S(C)(=O)=O", "bond_dissociation_enthalpy_kj_per_mol": 366.0}
{"bond": "C-H", "radicals_formed": "C=CS[C](C=C)S(C)(=O)=O + [H]", "bond_dissociation_enthalpy_kj_per_mol": 343.3}
{"bond": "C-S", "radicals_formed": "C=CSC(C=C)[S](=O)=O + [CH3]", "bond_dissociation_enthalpy_kj_per_mol": 301.5}
{"bond": "C-S", "radicals_formed": "C=C[S] + C=C[CH]S(C)(=O)=O", "bond_dissociation_enthalpy_kj_per_mol": 225.7}
{"bond": "C-S", "radicals_formed": "C=C[CH]SC=C + C[S](=O)=O", "bond_dissociation_enthalpy_kj_per_mol": 219.2}

## C=CSC(C=C)S(C)=O

{"bond": "C-H", "radicals_formed": "[CH]=CSC(C=C)S(C)=O + [H]", "bond_dissociation_enthalpy_kj_per_mol": 465.6}
{"bond": "C-H", "radicals_formed": "[CH]=CC(SC=C)S(C)=O + [H]", "bond_dissociation_enthalpy_kj_per_mol": 464.2}
{"bond": "C-H", "radicals_formed": "C=[C]C(SC=C)S(C)=O + [H]", "bond_dissociation_enthalpy_kj_per_mol": 450.5}
{"bond": "C-H", "radicals_formed": "C=[C]SC(C=C)S(C)=O + [H]", "bond_dissociation_enthalpy_kj_per_mol": 439.6}
{"bond": "C-H", "radicals_formed": "[CH2]S(=O)C(C=C)SC=C + [H]", "bond_dissociation_enthalpy_kj_per_mol": 425.5}
{"bond": "C-C", "radicals_formed": "C=CS[CH]S(C)=O + [CH]=C", "bond_dissociation_enthalpy_kj_per_mol": 390.1}
{"bond": "C-S", "radicals_formed": "[CH]=C + C=CC([S])S(C)=O", "bond_dissociation_enthalpy_kj_per_mol": 356.3}
{"bond": "C-H", "radicals_formed": "C=CS[C](C=C)S(C)=O + [H]", "bond_dissociation_enthalpy_kj_per_mol": 341.1}
{"bond": "C-S", "radicals_formed": "C=CSC(C=C)[S]=O + [CH3]", "bond_dissociation_enthalpy_kj_per_mol": 229.6}
{"bond": "C-S", "radicals_formed": "C=C[S] + C=C[CH]S(C)=O", "bond_dissociation_enthalpy_kj_per_mol": 220.8}
{"bond": "C-S", "radicals_formed": "C=C[CH]SC=C + C[S]=O", "bond_dissociation_enthalpy_kj_per_mol": 147.1}

## C=CSC(C=C)SC

{"bond": "C-H", "radicals_formed": "[CH]=CC(SC)SC=C + [H]", "bond_dissociation_enthalpy_kj_per_mol": 466.2}
{"bond": "C-H", "radicals_formed": "[CH]=CSC(C=C)SC + [H]", "bond_dissociation_enthalpy_kj_per_mol": 465.1}
{"bond": "C-H", "radicals_formed": "C=[C]C(SC)SC=C + [H]", "bond_dissociation_enthalpy_kj_per_mol": 454.9}
{"bond": "C-H", "radicals_formed": "C=[C]SC(C=C)SC + [H]", "bond_dissociation_enthalpy_kj_per_mol": 433.2}
{"bond": "C-H", "radicals_formed": "[CH2]SC(C=C)SC=C + [H]", "bond_dissociation_enthalpy_kj_per_mol": 398.2}
{"bond": "C-C", "radicals_formed": "C=CS[CH]SC + [CH]=C", "bond_dissociation_enthalpy_kj_per_mol": 376.7}
{"bond": "C-S", "radicals_formed": "[CH]=C + C=CC([S])SC", "bond_dissociation_enthalpy_kj_per_mol": 349.8}
{"bond": "C-H", "radicals_formed": "C=CS[C](C=C)SC + [H]", "bond_dissociation_enthalpy_kj_per_mol": 331.8}
{"bond": "C-S", "radicals_formed": "C=CSC([S])C=C + [CH3]", "bond_dissociation_enthalpy_kj_per_mol": 304.1}
{"bond": "C-S", "radicals_formed": "C=C[CH]SC=C + C[S]", "bond_dissociation_enthalpy_kj_per_mol": 229.1}
{"bond": "C-S", "radicals_formed": "C=C[S] + C=C[CH]SC", "bond_dissociation_enthalpy_kj_per_mol": 206.2}

## C=CSC(C=C)c1ccc(Cl)cc1

{"bond": "C-H", "radicals_formed": "C=CSC(C=C)c1c[c]c(Cl)cc1 + [H]", "bond_dissociation_enthalpy_kj_per_mol": 478.9}
{"bond": "C-H", "radicals_formed": "C=CSC(C=C)c1[c]cc(Cl)cc1 + [H]", "bond_dissociation_enthalpy_kj_per_mol": 473.2}
{"bond": "C-H", "radicals_formed": "[CH]=CC(SC=C)c1ccc(Cl)cc1 + [H]", "bond_dissociation_enthalpy_kj_per_mol": 468.1}
{"bond": "C-H", "radicals_formed": "[CH]=CSC(C=C)c1ccc(Cl)cc1 + [H]", "bond_dissociation_enthalpy_kj_per_mol": 463.9}
{"bond": "C-H", "radicals_formed": "C=[C]C(SC=C)c1ccc(Cl)cc1 + [H]", "bond_dissociation_enthalpy_kj_per_mol": 449.6}
{"bond": "C-H", "radicals_formed": "C=[C]SC(C=C)c1ccc(Cl)cc1 + [H]", "bond_dissociation_enthalpy_kj_per_mol": 434.5}
{"bond": "C-Cl", "radicals_formed": "C=CSC(C=C)c1cc[c]cc1 + [Cl]", "bond_dissociation_enthalpy_kj_per_mol": 406.1}
{"bond": "C-S", "radicals_formed": "[CH]=C + C=CC([S])c1ccc(Cl)cc1", "bond_dissociation_enthalpy_kj_per_mol": 360.5}
{"bond": "C-C", "radicals_formed": "C=C[CH]SC=C + Clc1cc[c]cc1", "bond_dissociation_enthalpy_kj_per_mol": 354.8}
{"bond": "C-C", "radicals_formed": "C=CS[CH]c1ccc(Cl)cc1 + [CH]=C", "bond_dissociation_enthalpy_kj_per_mol": 349.7}
{"bond": "C-H", "radicals_formed": "C=CS[C](C=C)c1ccc(Cl)cc1 + [H]", "bond_dissociation_enthalpy_kj_per_mol": 323.5}
{"bond": "C-S", "radicals_formed": "C=C[S] + C=C[CH]c1ccc(Cl)cc1", "bond_dissociation_enthalpy_kj_per_mol": 191.5}

## C=CSC(C=C)c1ccc(F)cc1

{"bond": "C-F", "radicals_formed": "C=CSC(C=C)c1cc[c]cc1 + [F]", "bond_dissociation_enthalpy_kj_per_mol": 529.6}
{"bond": "C-H", "radicals_formed": "C=CSC(C=C)c1c[c]c(F)cc1 + [H]", "bond_dissociation_enthalpy_kj_per_mol": 482.2}
{"bond": "C-H", "radicals_formed": "C=CSC(C=C)c1[c]cc(F)cc1 + [H]", "bond_dissociation_enthalpy_kj_per_mol": 473.6}
{"bond": "C-H", "radicals_formed": "[CH]=CC(SC=C)c1ccc(F)cc1 + [H]", "bond_dissociation_enthalpy_kj_per_mol": 468.0}
{"bond": "C-H", "radicals_formed": "[CH]=CSC(C=C)c1ccc(F)cc1 + [H]", "bond_dissociation_enthalpy_kj_per_mol": 463.9}
{"bond": "C-H", "radicals_formed": "C=[C]C(SC=C)c1ccc(F)cc1 + [H]", "bond_dissociation_enthalpy_kj_per_mol": 448.7}
{"bond": "C-H", "radicals_formed": "C=[C]SC(C=C)c1ccc(F)cc1 + [H]", "bond_dissociation_enthalpy_kj_per_mol": 434.4}
{"bond": "C-S", "radicals_formed": "[CH]=C + C=CC([S])c1ccc(F)cc1", "bond_dissociation_enthalpy_kj_per_mol": 360.3}
{"bond": "C-C", "radicals_formed": "C=C[CH]SC=C + Fc1cc[c]cc1", "bond_dissociation_enthalpy_kj_per_mol": 355.2}
{"bond": "C-C", "radicals_formed": "C=CS[CH]c1ccc(F)cc1 + [CH]=C", "bond_dissociation_enthalpy_kj_per_mol": 352.0}
{"bond": "C-H", "radicals_formed": "C=CS[C](C=C)c1ccc(F)cc1 + [H]", "bond_dissociation_enthalpy_kj_per_mol": 324.0}
{"bond": "C-S", "radicals_formed": "C=C[S] + C=C[CH]c1ccc(F)cc1", "bond_dissociation_enthalpy_kj_per_mol": 192.8}

## C=CSC(C=C)c1ccc(OC)cc1

{"bond": "C-H", "radicals_formed": "C=CSC(C=C)c1c[c]c(OC)cc1 + [H]", "bond_dissociation_enthalpy_kj_per_mol": 471.0}
{"bond": "C-H", "radicals_formed": "C=CSC(C=C)c1[c]cc(OC)cc1 + [H]", "bond_dissociation_enthalpy_kj_per_mol": 470.7}
{"bond": "C-H", "radicals_formed": "[CH]=CC(SC=C)c1ccc(OC)cc1 + [H]", "bond_dissociation_enthalpy_kj_per_mol": 467.5}
{"bond": "C-H", "radicals_formed": "[CH]=CSC(C=C)c1ccc(OC)cc1 + [H]", "bond_dissociation_enthalpy_kj_per_mol": 463.8}
{"bond": "C-H", "radicals_formed": "C=[C]C(SC=C)c1ccc(OC)cc1 + [H]", "bond_dissociation_enthalpy_kj_per_mol": 449.4}
{"bond": "C-H", "radicals_formed": "C=[C]SC(C=C)c1ccc(OC)cc1 + [H]", "bond_dissociation_enthalpy_kj_per_mol": 432.8}
{"bond": "C-O", "radicals_formed": "C=CSC(C=C)c1cc[c]cc1 + C[O]", "bond_dissociation_enthalpy_kj_per_mol": 426.8}
{"bond": "C-H", "radicals_formed": "[CH2]Oc1ccc(C(C=C)SC=C)cc1 + [H]", "bond_dissociation_enthalpy_kj_per_mol": 408.3}
{"bond": "C-S", "radicals_formed": "[CH]=C + C=CC([S])c1ccc(OC)cc1", "bond_dissociation_enthalpy_kj_per_mol": 359.0}
{"bond": "C-C", "radicals_formed": "C=C[CH]SC=C + COc1cc[c]cc1", "bond_dissociation_enthalpy_kj_per_mol": 356.8}
{"bond": "C-C", "radicals_formed": "C=CS[CH]c1ccc(OC)cc1 + [CH]=C", "bond_dissociation_enthalpy_kj_per_mol": 351.7}
{"bond": "C-H", "radicals_formed": "C=CS[C](C=C)c1ccc(OC)cc1 + [H]", "bond_dissociation_enthalpy_kj_per_mol": 323.2}
{"bond": "C-O", "radicals_formed": "C=CSC(C=C)c1ccc([O])cc1 + [CH3]", "bond_dissociation_enthalpy_kj_per_mol": 270.6}
{"bond": "C-S", "radicals_formed": "C=C[S] + C=C[CH]c1ccc(OC)cc1", "bond_dissociation_enthalpy_kj_per_mol": 192.2}

## C=CSC(C=C)c1cccs1

{"bond": "C-H", "radicals_formed": "C=CSC(C=C)c1cc[c]s1 + [H]", "bond_dissociation_enthalpy_kj_per_mol": 491.5}
{"bond": "C-H", "radicals_formed": "C=CSC(C=C)c1[c]ccs1 + [H]", "bond_dissociation_enthalpy_kj_per_mol": 483.3}
{"bond": "C-H", "radicals_formed": "C=CSC(C=C)c1c[c]cs1 + [H]", "bond_dissociation_enthalpy_kj_per_mol": 482.2}
{"bond": "C-H", "radicals_formed": "[CH]=CC(SC=C)c1cccs1 + [H]", "bond_dissociation_enthalpy_kj_per_mol": 466.6}
{"bond": "C-H", "radicals_formed": "[CH]=CSC(C=C)c1cccs1 + [H]", "bond_dissociation_enthalpy_kj_per_mol": 464.0}
{"bond": "C-H", "radicals_formed": "C=[C]C(SC=C)c1cccs1 + [H]", "bond_dissociation_enthalpy_kj_per_mol": 449.1}
{"bond": "C-H", "radicals_formed": "C=[C]SC(C=C)c1cccs1 + [H]", "bond_dissociation_enthalpy_kj_per_mol": 434.4}
{"bond": "C-C", "radicals_formed": "C=C[CH]SC=C + [c]1cccs1", "bond_dissociation_enthalpy_kj_per_mol": 371.7}
{"bond": "C-S", "radicals_formed": "[CH]=C + C=CC([S])c1cccs1", "bond_dissociation_enthalpy_kj_per_mol": 359.7}
{"bond": "C-C", "radicals_formed": "C=CS[CH]c1cccs1 + [CH]=C", "bond_dissociation_enthalpy_kj_per_mol": 342.9}
{"bond": "C-H", "radicals_formed": "C=CS[C](C=C)c1cccs1 + [H]", "bond_dissociation_enthalpy_kj_per_mol": 316.1}
{"bond": "C-S", "radicals_formed": "C=C[S] + C=C[CH]c1cccs1", "bond_dissociation_enthalpy_kj_per_mol": 189.1}

## C=CSC(N)C=C

{"bond": "C-H", "radicals_formed": "[CH]=CC(N)SC=C + [H]", "bond_dissociation_enthalpy_kj_per_mol": 467.6}
{"bond": "C-H", "radicals_formed": "[CH]=CSC(N)C=C + [H]", "bond_dissociation_enthalpy_kj_per_mol": 463.2}
{"bond": "C-H", "radicals_formed": "C=[C]C(N)SC=C + [H]", "bond_dissociation_enthalpy_kj_per_mol": 456.5}
{"bond": "C-H", "radicals_formed": "C=[C]SC(N)C=C + [H]", "bond_dissociation_enthalpy_kj_per_mol": 428.1}
{"bond": "N-H", "radicals_formed": "C=CSC([NH])C=C + [H]", "bond_dissociation_enthalpy_kj_per_mol": 420.8}
{"bond": "C-C", "radicals_formed": "C=CS[CH]N + [CH]=C", "bond_dissociation_enthalpy_kj_per_mol": 383.8}
{"bond": "C-S", "radicals_formed": "[CH]=C + C=CC(N)[S]", "bond_dissociation_enthalpy_kj_per_mol": 361.7}
{"bond": "C-H", "radicals_formed": "C=CS[C](N)C=C + [H]", "bond_dissociation_enthalpy_kj_per_mol": 323.0}
{"bond": "C-N", "radicals_formed": "C=C[CH]SC=C + [NH2]", "bond_dissociation_enthalpy_kj_per_mol": 292.7}
{"bond": "C-S", "radicals_formed": "C=C[S] + C=C[CH]N", "bond_dissociation_enthalpy_kj_per_mol": 200.7}